**Bonds broken and formed (computed, gas phase, 298.15 K, bond dissociation enthalpies in kcal/mol, from a machine-learned potential, ±0.5 kcal/mol)**

CC(=O)CC(C)C(N)=O + S (hydrogen sulfide) → CC(CS)C(N)=O + CC=O (acetaldehyde): ΔH 11.8 kcal/mol
  broken: C-C in CC(=O)CC(C)C(N)=O 86.7, S-H in S (hydrogen sulfide) 90.9
  formed: C-S in CC(CS)C(N)=O 76.7, C-H in CC=O (acetaldehyde) 89.1